Reaction enthalpies from bond strengths (computed, isolated molecules, 298.15 K, bond dissociation enthalpies in kJ/mol, ±2 kJ/mol)

O=C(C=CCS)CCO + S (hydrogen sulfide) → O=C(C=CCS)CS + CO (methanol)
Broken: C-C in O=C(C=CCS)CCO 350.5, S-H in S (hydrogen sulfide) 380.5
Formed: C-S in O=C(C=CCS)CS 286.6, C-H in CO (methanol) 401.6
ΔH = 731.0 - 688.2 = 42.8 kJ/mol